**Calculated bonds broken and formed (gas phase, 298.15 K, bond dissociation enthalpies in kcal/mol, from a machine-learned potential, ±0.5 kcal/mol)**

C=CNC(Cl)C=C + [H][H] → Cl + C=CCNC=C; broken Cl-C in C=CNC(Cl)C=C 65.2, H-H in [H][H] 104.1; formed Cl-H in Cl 103.0, C-H in C=CCNC=C 77.7; ΔH 169.3 - 180.7 = -11.4 kcal/mol

C#Cc1nc(-c2ccccc2)cs1 + Cl → C#Cc1nc(-c2ccccc2)c(Cl)s1 + [H][H]; broken C-H in C#Cc1nc(-c2ccccc2)cs1 117.6, Cl-H in Cl 103.0; formed C-Cl in C#Cc1nc(-c2ccccc2)c(Cl)s1 95.6, H-H in [H][H] 104.1; ΔH 220.6 - 199.7 = 20.9 kcal/mol